Calculated conformers (gas phase, atoms numbered as in the SMILES, hydrogens last, ±0.4 kJ/mol)

O=C(O)[C@H]([SiH3])CC(F)(F)F

{"conformer": "1", "shape": "O1-C2-O3-H11 -2°; O1-C2-C4-Si5 97°; C2-C4-C6-C7 -173°; C4-C6-C7-F8 55°", "relative_energy_kj_per_mol": 0.0}
{"conformer": "2", "shape": "O1-C2-O3-H11 -2°; O1-C2-C4-Si5 -93°; C2-C4-C6-C7 -73°; C4-C6-C7-F8 57°", "relative_energy_kj_per_mol": 1.1}
{"conformer": "3", "shape": "O1-C2-O3-H11 0°; O1-C2-C4-Si5 -92°; C2-C4-C6-C7 -170°; C4-C6-C7-F8 176°", "relative_energy_kj_per_mol": 4.7}
{"conformer": "4", "shape": "O1-C2-O3-H11 1°; O1-C2-C4-Si5 146°; C2-C4-C6-C7 82°; C4-C6-C7-F8 -172°", "relative_energy_kj_per_mol": 6.6}
{"conformer": "5", "shape": "O1-C2-O3-H11 2°; O1-C2-C4-Si5 -11°; C2-C4-C6-C7 72°; C4-C6-C7-F8 68°", "relative_energy_kj_per_mol": 7.7}

C[Si](C)(CC(F)(F)F)[C@H]1[C@H](/C=C/c2cn[nH]c2)CC[C@@H]1C(F)F

{"conformer": "1", "shape": "C1-Si2-C4-C5 -178°; Si2-C4-C5-F6 -59°; C1-Si2-C9-C10 -49°; C9-C10-C11-C12 122°; C11-C12-C13-C14 -162°", "relative_energy_kj_per_mol": 0.0}
{"conformer": "2", "shape": "C1-Si2-C4-C5 -58°; Si2-C4-C5-F6 62°; C1-Si2-C9-C10 -174°; C9-C10-C11-C12 125°; C11-C12-C13-C14 -159°", "relative_energy_kj_per_mol": 1.4}
{"conformer": "3", "shape": "C1-Si2-C4-C5 174°; Si2-C4-C5-F6 -63°; C1-Si2-C9-C10 78°; C9-C10-C11-C12 125°; C11-C12-C13-C14 -176°", "relative_energy_kj_per_mol": 2.4}
{"conformer": "4", "shape": "C1-Si2-C4-C5 50°; Si2-C4-C5-F6 173°; C1-Si2-C9-C10 -173°; C9-C10-C11-C12 123°; C11-C12-C13-C14 -3°", "relative_energy_kj_per_mol": 2.9}
{"conformer": "5", "shape": "C1-Si2-C4-C5 -53°; Si2-C4-C5-F6 -176°; C1-Si2-C9-C10 59°; C9-C10-C11-C12 126°; C11-C12-C13-C14 3°", "relative_energy_kj_per_mol": 4.0}

C[Si](C)(CC(F)(F)F)[C@H]1[C@@H](/C=C\c2cn[nH]c2)CC[C@H]1C(F)F

{"conformer": "1", "shape": "C1-Si2-C4-C5 -168°; Si2-C4-C5-F6 -171°; C1-Si2-C9-C10 -75°; C9-C10-C11-C12 -134°; C11-C12-C13-C14 150°", "relative_energy_kj_per_mol": 0.0}
{"conformer": "2", "shape": "C1-Si2-C4-C5 -55°; Si2-C4-C5-F6 -59°; C1-Si2-C9-C10 164°; C9-C10-C11-C12 -123°; C11-C12-C13-C14 155°", "relative_energy_kj_per_mol": 1.6}
{"conformer": "3", "shape": "C1-Si2-C4-C5 -177°; Si2-C4-C5-F6 -64°; C1-Si2-C9-C10 -62°; C9-C10-C11-C12 -120°; C11-C12-C13-C14 153°", "relative_energy_kj_per_mol": 3.5}
{"conformer": "4", "shape": "C1-Si2-C4-C5 175°; Si2-C4-C5-F6 178°; C1-Si2-C9-C10 41°; C9-C10-C11-C12 -138°; C11-C12-C13-C14 -27°", "relative_energy_kj_per_mol": 4.1}
{"conformer": "5", "shape": "C1-Si2-C4-C5 177°; Si2-C4-C5-F6 57°; C1-Si2-C9-C10 42°; C9-C10-C11-C12 -133°; C11-C12-C13-C14 -32°", "relative_energy_kj_per_mol": 4.3}

C[Si](C)(CC(F)(F)F)[C@@H]1[C@H](C(F)F)CC[C@H]1/C=C/c1cn[nH]c1

{"conformer": "1", "shape": "C1-Si2-C4-C5 -60°; Si2-C4-C5-F6 57°; C1-Si2-C9-C10 -43°; C9-C10-C11-F12 63°; C15-C16-C17-C18 -120°", "relative_energy_kj_per_mol": 0.0}
{"conformer": "2", "shape": "C1-Si2-C4-C5 -60°; Si2-C4-C5-F6 177°; C1-Si2-C9-C10 -42°; C9-C10-C11-F12 61°; C15-C16-C17-C18 -117°", "relative_energy_kj_per_mol": 0.9}
{"conformer": "3", "shape": "C1-Si2-C4-C5 170°; Si2-C4-C5-F6 54°; C1-Si2-C9-C10 83°; C9-C10-C11-F12 66°; C15-C16-C17-C18 -119°", "relative_energy_kj_per_mol": 1.6}
{"conformer": "4", "shape": "C1-Si2-C4-C5 57°; Si2-C4-C5-F6 57°; C1-Si2-C9-C10 -158°; C9-C10-C11-F12 -57°; C15-C16-C17-C18 -117°", "relative_energy_kj_per_mol": 3.1}
{"conformer": "5", "shape": "C1-Si2-C4-C5 -82°; Si2-C4-C5-F6 53°; C1-Si2-C9-C10 -157°; C9-C10-C11-F12 -56°; C15-C16-C17-C18 -117°", "relative_energy_kj_per_mol": 6.7}

C=CCN/C=C\CF

{"conformer": "1", "shape": "C1-C2-C3-N4 1°; C2-C3-N4-C5 -77°; C3-N4-C5-C6 162°; C5-C6-C7-F8 -58°", "relative_energy_kj_per_mol": 0.0}
{"conformer": "2", "shape": "C1-C2-C3-N4 -121°; C2-C3-N4-C5 -162°; C3-N4-C5-C6 -162°; C5-C6-C7-F8 58°", "relative_energy_kj_per_mol": 3.9}
{"conformer": "3", "shape": "C1-C2-C3-N4 -125°; C2-C3-N4-C5 66°; C3-N4-C5-C6 164°; C5-C6-C7-F8 -58°", "relative_energy_kj_per_mol": 4.1}
{"conformer": "4", "shape": "C1-C2-C3-N4 122°; C2-C3-N4-C5 81°; C3-N4-C5-C6 -162°; C5-C6-C7-F8 57°", "relative_energy_kj_per_mol": 4.5}
{"conformer": "5", "shape": "C1-C2-C3-N4 -122°; C2-C3-N4-C5 -161°; C3-N4-C5-C6 -149°; C5-C6-C7-F8 -67°", "relative_energy_kj_per_mol": 6.1}

C=Cc1ccccc1SC

{"conformer": "1", "shape": "C1-C2-C3-C4 30°; C7-C8-S9-C10 -111°", "relative_energy_kj_per_mol": 0.0}
{"conformer": "2", "shape": "C1-C2-C3-C4 -28°; C7-C8-S9-C10 -56°", "relative_energy_kj_per_mol": 4.2}
{"conformer": "3", "shape": "C1-C2-C3-C4 -23°; C7-C8-S9-C10 -86°", "relative_energy_kj_per_mol": 4.6}
{"conformer": "4", "shape": "C1-C2-C3-C4 157°; C7-C8-S9-C10 118°", "relative_energy_kj_per_mol": 11.4}